Computed reaction enthalpies from bond strengths (gas phase, 298.15 K, bond dissociation enthalpies in kJ/mol, machine-learned potential, ±3 kJ/mol)

CCc1ccc2cc(C(=O)OC)oc2c1 + hydrogen chloride (Cl) -> CCc1ccc2c(Cl)c(C(=O)OC)oc2c1 + hydrogen ([H][H]): ΔH 79.9 kJ/mol
  broken: C-H in CCc1ccc2cc(C(=O)OC)oc2c1 505.8, Cl-H in hydrogen chloride (Cl) 431.1
  formed: C-Cl in CCc1ccc2c(Cl)c(C(=O)OC)oc2c1 421.6, H-H in hydrogen ([H][H]) 435.4

CC(=O)OCC=CCC#N + ammonia (N) -> N#CCN + C=CCOC(C)=O: ΔH 52.9 kJ/mol
  broken: C-C in CC(=O)OCC=CCC#N 395.6, N-H in ammonia (N) 448.6
  formed: C-N in N#CCN 325.7, C-H in C=CCOC(C)=O 465.6

C=CC(Cc1ccccc1)N=C=O + chloromethane (CCl) -> CN=C=O + C=CC(Cl)Cc1ccccc1: ΔH 5.0 kJ/mol
  broken: N-C in C=CC(Cc1ccccc1)N=C=O 331.3, C-Cl in chloromethane (CCl) 349.7
  formed: N-C in CN=C=O 378.7, C-Cl in C=CC(Cl)Cc1ccccc1 297.3